Bond dissociation enthalpies, calculated (gas phase, 298.15 K, from a machine-learned potential, ±0.02 eV)

**NCc1oc(N)cc1[N+](=O)[O-]**

bond	radicals formed	bond dissociation enthalpy (eV)
C-N	[NH2] (amino radical) + [CH2]c1oc(N)cc1[N+](=O)[O-]	2.849
C-H	N[CH]c1oc(N)cc1[N+](=O)[O-] + [H] (hydrogen atom)	3.126
C-N	NCc1[c]cc(N)o1 + O=[N+][O-]	3.440
N-H	[NH]c1cc([N+](=O)[O-])c(CN)o1 + [H] (hydrogen atom)	3.533
N-H	[NH]Cc1oc(N)cc1[N+](=O)[O-] + [H] (hydrogen atom)	4.414
C-C	[CH2]N + Nc1cc([N+](=O)[O-])[c]o1	4.731
C-N	NCc1o[c]cc1[N+](=O)[O-] + [NH2] (amino radical)	4.892
C-H	NCc1oc(N)[c]c1[N+](=O)[O-] + [H] (hydrogen atom)	5.331

**CC(=O)NCNC(=O)OCS**

bond	radicals formed	bond dissociation enthalpy (eV)
C-S	[CH2]OC(=O)NCNC(C)=O + [SH] (sulfanyl radical)	3.238
C-O	CC(=O)NCNC([O])=O + [CH2]S	3.650
S-H	CC(=O)NCNC(=O)OC[S] + [H] (hydrogen atom)	3.811
C-C	[CH3] (methyl radical) + O=[C]NCNC(=O)OCS	3.885
C-N	CC([NH])=O + [CH2]NC(=O)OCS	4.064
C-N	[CH2]NC(C)=O + [NH]C(=O)OCS	4.107
C-H	CC(=O)NCNC(=O)O[CH]S + [H] (hydrogen atom)	4.201
C-H	CC(=O)N[CH]NC(=O)OCS + [H] (hydrogen atom)	4.261
C-H	[CH2]C(=O)NCNC(=O)OCS + [H] (hydrogen atom)	4.266
C-N	C[C]=O (acetyl radical) + [NH]CNC(=O)OCS	4.288
C-O	CC(=O)NCN[C]=O + [O]CS	4.329
C-N	CC(=O)NC[NH] + O=[C]OCS	4.561
N-H	CC(=O)[N]CNC(=O)OCS + [H] (hydrogen atom)	4.784
N-H	CC(=O)NC[N]C(=O)OCS + [H] (hydrogen atom)	4.848

**COCC=CC=Cc1ccncc1**

bond	radicals formed	bond dissociation enthalpy (eV)
C-O	C[O] (methoxy radical) + [CH2]C=CC=Cc1ccncc1	2.729
C-H	CO[CH]C=CC=Cc1ccncc1 + [H] (hydrogen atom)	3.181
C-O	[CH3] (methyl radical) + [O]CC=CC=Cc1ccncc1	3.632
C-H	[CH2]OCC=CC=Cc1ccncc1 + [H] (hydrogen atom)	4.188
C-H	COCC=[C]C=Cc1ccncc1 + [H] (hydrogen atom)	4.250
C-C	[CH2]OC + [CH]=CC=Cc1ccncc1	4.270
C-H	COCC=C[C]=Cc1ccncc1 + [H] (hydrogen atom)	4.463
C-H	COCC=CC=[C]c1ccncc1 + [H] (hydrogen atom)	4.608
C-H	COCC=CC=Cc1c[c]ncc1 + [H] (hydrogen atom)	4.660
C-H	COC[C]=CC=Cc1ccncc1 + [H] (hydrogen atom)	4.793
C-H	COCC=CC=Cc1[c]cncc1 + [H] (hydrogen atom)	4.877
C-C	[CH]=CC=CCOC + [c]1ccncc1	5.115
C-C	[CH]=CCOC + [CH]=Cc1ccncc1	5.120